## Computed proton affinities of CCC(C)(C)O (gas phase, 298.15 K, machine-learned potential, ±0.4 kcal/mol)

ion formed: atom | proton affinity (kcal/mol)
- CCC(C)(C)[OH2+]: O | 195.3